## Interaction energies, calculated (isolated molecules, molecules kept rigid in the shapes that they have in contact, zero with the same shapes far apart, machine-learned potential, ±0.1 kcal/mol)

### C[C@@H](O)C(O)O and c1ccccc1 (benzene), C···C

distance (Å)  interaction energy (kcal/mol)
3.11          -2.6
3.31          -4.8
3.51          -5.3
3.71          -5.0
3.91          -4.4
4.21          -3.4
4.51          -2.6
5.01          -1.6
5.51          -1.0
6.51          -0.5
7.51          -0.2
9.51          -0.1

### CC(Br)Br and C=O (formaldehyde), Br···C

distance (Å)  interaction energy (kcal/mol)
3.44          -2.3
3.64          -4.0
3.84          -4.4
4.04          -4.2
4.24          -3.7
4.54          -2.9
4.84          -2.2
5.34          -1.4
5.84          -0.9
6.84          -0.4
7.84          -0.2
9.84          -0.1

### OC/C(O)=N/O and c1cc[nH]c1 (pyrrole), C···N

distance (Å)  interaction energy (kcal/mol)
2.68          -6.0
2.88          -10.8
3.08          -11.9
3.28          -11.3
3.48          -10.0
3.78          -7.9
4.08          -6.0
4.58          -3.9
5.08          -2.5
6.08          -1.2
7.08          -0.7
9.08          -0.3

### C=CC[C@@H](O)Cl and N#Cc1ccccc1 (benzonitrile), H···N

distance (Å)  interaction energy (kcal/mol)
1.63          -2.8
1.83          -6.2
2.03          -6.9
2.23          -6.5
2.43          -5.7
2.73          -4.4
3.03          -3.3
3.53          -2.0
4.03          -1.3
5.03          -0.6
6.03          -0.3
8.03          -0.1

### S (hydrogen sulfide) and NC=O (formamide), S···H

distance (Å)  interaction energy (kcal/mol)
2.27          -3.2
2.47          -5.0
2.67          -5.5
2.87          -5.2
3.07          -4.7
3.37          -3.7
3.67          -2.8
4.17          -1.8
4.67          -1.1
5.67          -0.5
6.67          -0.3
8.67          -0.1

### C=NC and ClC(Cl)Cl (chloroform), N···H

distance (Å)  interaction energy (kcal/mol)
1.77          -2.5
1.97          -5.4
2.17          -6.0
2.37          -5.7
2.57          -4.9
2.87          -3.8
3.17          -2.8
3.67          -1.7
4.17          -1.1
5.17          -0.5
6.17          -0.3
8.17          -0.1